Isomers (calculated, gas phase, 298.15 K):

**C9H20N2O2 (±1 kJ/mol)**

isomer	relative enthalpy (kJ/mol)
CC(C)(C)[C@H]1NC[C@@H]([C@H](N)CO)O1	5.4
CC(C)(C)[C@H]1NC[C@H]([C@@H](N)CO)O1	4.2
CC(C)(C)[C@H]1NC[C@@H]([C@@H](N)CO)O1	2.4
CC(C)(C)[C@H]1NC[C@H]([C@H](N)CO)O1	0.0

**C5H11NOS (±1.5 kJ/mol)**

isomer	relative enthalpy (kJ/mol)
CN[C@H](CO)[C@H]1CS1	43.0
C[C@H]1CN(S)CCO1	28.7
OC1CCN(S)CC1	0.4
OCN1CC[C@H](S)C1	0.0

**C10H13NO3 (±3 kJ/mol)**

isomer	relative enthalpy (kJ/mol)
COCOC(=N)COc1ccccc1	165.9
CN(/C=C/CC(=O)O)Cc1ccco1	145.9
Nc1ccc(CC(=O)[C@H](O)CO)cc1	51.8
CC(=O)NCOc1cccc(CO)c1	43.4
Cc1ccc(COC(=O)OCN)cc1	0.0

**C12H15NO2 (±1 kJ/mol)**

isomer	relative enthalpy (kJ/mol)
CC(=O)Oc1cccc(/C=C\CCN)c1	0.7
CC(=O)Oc1cccc(/C=C/CCN)c1	0.0

**C9H11BN4O3S (±3 kJ/mol)**

isomer	relative enthalpy (kJ/mol)
CNc1cccc(OCc2nnsn2)c1B(O)O	98.7
CCc1occ(/N=C(\N)c2ncns2)c1B(O)O	0.0

**C7H13NO5S (±3 kJ/mol)**

isomer	relative enthalpy (kJ/mol)
C[C@H]1COC[C@@H]([N+](=O)[O-])[C@@H]1S(C)(=O)=O	279.5
CS(=O)(=O)COC(=O)[C@H]1COC[C@H]1N	37.2
COC(=O)[C@H]1CN(S(C)(=O)=O)CCO1	36.1
CN(C)CC(=O)OC(=O)CS(C)(=O)=O	20.7
CO/C(CS(C)(=O)=O)=N/CCC(=O)O	0.0

**C11H12FNO4 (±3 kJ/mol)**

isomer	relative enthalpy (kJ/mol)
C[C@H](C[N+](=O)[O-])OC(=O)Cc1ccc(F)cc1	261.8
COC(=O)c1cc(C)c(C(=O)OCN)cc1F	0.0

**C9H18F2N2 (±2 kJ/mol)**

isomer	relative enthalpy (kJ/mol)
CN[C@H]1CCCC[C@H](C(F)F)CN1	30.0
CC(C)(C)[C@H]1NCNC[C@H]1C(F)F	0.0